# Enthalpies of isomers, calculated (isolated molecules, 298.15 K)

## C11H13FO4 (±0.3 kcal/mol)

{"isomer": "COC(=O)[C@H](O)[C@H](O)Cc1ccc(F)cc1", "enthalpy_above_the_lowest_of_these_kcal_per_mol": 0.0}
{"isomer": "COC(=O)[C@H](O)[C@@H](O)Cc1ccc(F)cc1", "enthalpy_above_the_lowest_of_these_kcal_per_mol": 0.7}

## C9H20N2S (±0.2 kcal/mol)

{"isomer": "CC(C)(C)NC[C@H]1CS[C@H](N)C1", "enthalpy_above_the_lowest_of_these_kcal_per_mol": 0.0}
{"isomer": "CC(C)(C)NC[C@H]1CS[C@@H](N)C1", "enthalpy_above_the_lowest_of_these_kcal_per_mol": 0.2}

## C8H19OPSi (±0.5 kcal/mol)

{"isomer": "CP(C)CC(=O)C[Si](C)(C)C", "enthalpy_above_the_lowest_of_these_kcal_per_mol": 0.0}
{"isomer": "CP(C)[C@H](C=O)C[Si](C)(C)C", "enthalpy_above_the_lowest_of_these_kcal_per_mol": 9.6}
{"isomer": "CP(C)C/C(O)=C/[Si](C)(C)C", "enthalpy_above_the_lowest_of_these_kcal_per_mol": 11.4}
{"isomer": "CP(C)CO/C=C/[Si](C)(C)C", "enthalpy_above_the_lowest_of_these_kcal_per_mol": 25.8}

## C8H13NO2 (±0.5 kcal/mol)

{"isomer": "C[C@H]1C[C@@H](C(N)=O)CCC1=O", "enthalpy_above_the_lowest_of_these_kcal_per_mol": 0.0}
{"isomer": "CC(=O)N[C@H]1CC[C@H]2O[C@H]2C1", "enthalpy_above_the_lowest_of_these_kcal_per_mol": 28.3}
{"isomer": "C=C[C@H]1CO[C@H](NC(C)=O)C1", "enthalpy_above_the_lowest_of_these_kcal_per_mol": 28.6}
{"isomer": "CN(C)c1ccc(CCO)o1", "enthalpy_above_the_lowest_of_these_kcal_per_mol": 45.1}
{"isomer": "COCCC=C=CNC(C)=O", "enthalpy_above_the_lowest_of_these_kcal_per_mol": 61.2}
{"isomer": "C#CCCC(=O)[C@H](O)N(C)C", "enthalpy_above_the_lowest_of_these_kcal_per_mol": 70.8}

## C7H10N2S (±0.5 kcal/mol)

{"isomer": "CC(C)c1ncc(S)cn1", "enthalpy_above_the_lowest_of_these_kcal_per_mol": 0.0}
{"isomer": "N[C@H](CS)c1ccncc1", "enthalpy_above_the_lowest_of_these_kcal_per_mol": 2.7}
{"isomer": "CSc1cccnc1CN", "enthalpy_above_the_lowest_of_these_kcal_per_mol": 4.7}
{"isomer": "CN(C)c1cccnc1S", "enthalpy_above_the_lowest_of_these_kcal_per_mol": 11.9}
{"isomer": "CC(C)c1ccc(S)nn1", "enthalpy_above_the_lowest_of_these_kcal_per_mol": 19.7}
{"isomer": "Sc1cc(C2CCC2)n[nH]1", "enthalpy_above_the_lowest_of_these_kcal_per_mol": 28.5}
{"isomer": "CSc1cc(C2CC2)n[nH]1", "enthalpy_above_the_lowest_of_these_kcal_per_mol": 31.4}
{"isomer": "C#CNC(=S)NC1CCC1", "enthalpy_above_the_lowest_of_these_kcal_per_mol": 56.4}

## C17H20F3N3O (±0.3 kcal/mol)

{"isomer": "CC(=O)[C@]12NCC[C@H]1CC[C@@H](C(F)(F)F)[C@@H]2/N=N/c1ccccc1", "enthalpy_above_the_lowest_of_these_kcal_per_mol": 0.0}
{"isomer": "CC(=O)[C@]12NCC[C@H]1CC[C@@H](C(F)(F)F)[C@H]2/N=N/c1ccccc1", "enthalpy_above_the_lowest_of_these_kcal_per_mol": 2.4}